Conformers, computed (isolated molecules, atoms numbered as in the SMILES, hydrogens last, machine-learned potential, ±0.1 kcal/mol):

**C=C(C)C[C@@](O)(C#N)c1ccc(C(F)(F)F)cc1**

conformer	shape	relative energy (kcal/mol)
1	C1-C2-C4-C5 88°; C2-C4-C5-O6 -56°; C4-C5-O6-H26 43°; C4-C5-C9-C10 97°; C11-C12-C13-F14 -17°	0.00
2	C1-C2-C4-C5 90°; C2-C4-C5-O6 -55°; C4-C5-O6-H26 43°; C4-C5-C9-C10 -81°; C11-C12-C13-F14 133°	0.01
3	C1-C2-C4-C5 -105°; C2-C4-C5-O6 174°; C4-C5-O6-H26 179°; C4-C5-C9-C10 -102°; C11-C12-C13-F14 137°	1.52
4	C1-C2-C4-C5 100°; C2-C4-C5-O6 64°; C4-C5-O6-H26 178°; C4-C5-C9-C10 -87°; C11-C12-C13-F14 -142°	1.79
5	C1-C2-C4-C5 85°; C2-C4-C5-O6 174°; C4-C5-O6-H26 56°; C4-C5-C9-C10 80°; C11-C12-C13-F14 90°	1.89

**C=C(C)C[C@@](O)(C#N)c1ccccc1**

conformer	shape	relative energy (kcal/mol)
1	C1-C2-C4-C5 88°; C2-C4-C5-O6 -56°; C4-C5-O6-H22 44°; C4-C5-C9-C10 98°	0.00
2	C1-C2-C4-C5 87°; C2-C4-C5-O6 177°; C4-C5-O6-H22 -178°; C4-C5-C9-C10 76°	0.69
3	C1-C2-C4-C5 -91°; C2-C4-C5-O6 59°; C4-C5-O6-H22 -39°; C4-C5-C9-C10 114°	1.40
4	C1-C2-C4-C5 99°; C2-C4-C5-O6 64°; C4-C5-O6-H22 -180°; C4-C5-C9-C10 91°	1.64
5	C1-C2-C4-C5 84°; C2-C4-C5-O6 -65°; C4-C5-O6-H22 -177°; C4-C5-C9-C10 79°	2.19

**C=C(C)C[C@@H](O)C#N**

conformer	shape	relative energy (kcal/mol)
1	C1-C2-C4-C5 89°; C2-C4-C5-O6 -58°; C4-C5-O6-H17 48°	0.00
2	C1-C2-C4-C5 -102°; C2-C4-C5-O6 60°; C4-C5-O6-H17 -40°	0.93
3	C1-C2-C4-C5 109°; C2-C4-C5-O6 172°; C4-C5-O6-H17 63°	1.76
4	C1-C2-C4-C5 93°; C2-C4-C5-O6 64°; C4-C5-O6-H17 -179°	1.86
5	C1-C2-C4-C5 -3°; C2-C4-C5-O6 172°; C4-C5-O6-H17 177°	2.03

**C=C[C@@](O)(C#N)CBr**

conformer	shape	relative energy (kcal/mol)
1	C1-C2-C3-O4 5°; C2-C3-O4-H12 -172°; C2-C3-C7-Br8 178°	0.00
2	C1-C2-C3-O4 -119°; C2-C3-O4-H12 53°; C2-C3-C7-Br8 -63°	0.85
3	C1-C2-C3-O4 -5°; C2-C3-O4-H12 -71°; C2-C3-C7-Br8 66°	1.17
4	C1-C2-C3-O4 -126°; C2-C3-O4-H12 59°; C2-C3-C7-Br8 179°	1.61
5	C1-C2-C3-O4 134°; C2-C3-O4-H12 -178°; C2-C3-C7-Br8 176°	1.63